Computed geometry (gas phase, Å, at the energy minimum)

**O=C(C/C=C/c1ccccc1)[C@H]1Cc2cncnc2C1, C17H16N2O**

36
C17H16N2O
H -2.0712 2.4239 0.6533
C 1.6221 -1.1242 4.2612
H -2.1969 0.8084 -3.3484
C 0.0147 2.0690 0.8861
C -2.0375 -2.2797 -3.6916
C -1.2414 2.0759 -1.2712
H 1.3514 -1.9339 4.9239
H 0.6527 -0.2686 -0.7943
C 2.2992 0.9650 2.5565
C -1.1392 2.6547 0.1306
H 3.7217 -1.2547 4.6888
H -0.3999 -0.7588 3.6469
C 0.0733 -0.0498 -1.6883
H 0.6607 0.6200 -2.3222
C 2.9514 -0.7441 4.1289
H -1.0494 3.7355 0.0316
C -0.1235 1.2356 1.9233
H 1.0040 2.3247 0.5221
C -1.5888 -1.2090 -2.9441
H -3.0386 -2.3205 -4.1031
C 3.2849 0.3051 3.2754
N -1.2456 -3.3331 -3.9380
C -2.2297 0.0841 -2.5323
C 0.9570 0.5866 2.6744
H 2.5749 1.7873 1.9109
H 0.6193 -4.1369 -3.6386
C -0.2815 -1.2819 -2.4704
O -1.2359 2.7826 -2.2543
H -1.6654 0.1484 -0.4380
H -3.2662 -0.0241 -2.2169
C -0.0141 -3.2839 -3.4363
H -1.1292 0.9828 2.2471
C -1.3166 0.5656 -1.3847
C 0.6352 -0.4607 3.5413
H 4.3165 0.6118 3.1750
N 0.5316 -2.3031 -2.7048

Rotational constants (GHz): 0.492, 0.183, 0.146

**O=C(C/C=C\c1ccccc1)[C@H]1Cc2cncnc2C1, C17H16N2O**

36
C17H16N2O
H 0.0961 2.2056 0.1569
H -0.5793 1.2089 3.2377
C -0.9574 0.6900 -1.0295
H -0.8802 -0.4004 -1.0347
C 1.1317 -2.1793 1.6763
C 1.7327 -1.6675 -0.6152
C 1.4223 -1.7585 -2.0579
H 1.3249 -2.7569 -2.4693
C -3.7437 1.1372 2.5265
H 3.5091 -0.4887 -0.8525
H 3.9365 -0.2843 1.5703
H 0.9417 -0.9226 -3.9023
H 0.0468 -2.8668 -0.0424
H 1.7212 0.8786 -1.5368
N -3.8196 1.1101 1.1894
C -1.4742 1.1875 2.6274
H 1.6194 1.3518 -3.2439
H -4.6861 1.1261 3.0572
O -0.7922 1.9536 -3.0540
C 2.8358 -0.9517 -0.1435
H 0.4659 -2.6594 2.3795
C -1.4254 1.1679 1.2484
H 0.5538 0.5537 0.5860
C 1.1973 -0.7180 -2.8696
H 2.4072 -1.3557 3.1961
H -2.5848 2.0934 -1.3330
C 3.0777 -0.8405 1.2215
C 2.2211 -1.4455 2.1354
C 1.1766 0.7307 -2.4681
C -0.2575 1.2047 -2.2680
C -2.6439 1.1224 0.5737
C -2.4319 1.0975 -0.9115
C 0.8963 -2.2965 0.3112
H -3.1129 0.4191 -1.4199
N -2.6461 1.1687 3.2787
C -0.2791 1.1849 0.2803

Rotational constants (GHz): 0.469, 0.291, 0.203

**O=C(C/C=N\C1CCCSCCC1)Nc1cnnc2ccccc12, C18H22N4OS**

46
C18H22N4OS
H -0.6612 2.5361 1.5141
C 2.0593 -2.9230 -1.4957
C -2.8573 3.6539 -1.4868
C -2.9229 2.3077 -1.0516
O -2.0451 -2.1937 1.4349
C 2.8643 -1.7334 0.6553
H -0.5814 4.8238 0.7256
H 0.8980 -0.8064 -3.5740
H 0.9555 1.0887 0.2046
N 1.6690 -0.1961 2.0787
H 2.4736 0.6328 -0.5210
C -1.2310 4.1156 0.2313
C -2.2551 0.5118 0.3878
S 2.8788 -1.6711 -2.5190
H 3.2020 -1.9794 1.6633
H 0.7275 -1.5119 0.6932
C -2.0263 4.5402 -0.8581
H 2.0773 0.4197 -3.1307
N -3.7766 1.4875 -1.7305
C -0.2870 -1.5203 2.9079
H 0.0996 -2.5219 2.7218
H -3.4826 3.9394 -2.3200
C -2.1269 1.8780 0.0324
C 0.7070 -0.1009 -1.5515
H -0.8057 -1.5564 3.8663
C 1.5494 -0.4643 -2.7701
C -1.2771 2.8179 0.6704
H 0.9460 0.0135 3.9384
C 2.6707 -3.0439 -0.1026
N -3.8816 0.2454 -1.3685
H -3.3083 -1.2896 -0.1188
H 3.6449 -3.5298 -0.1840
H 3.6576 -1.1485 0.1915
C -1.3526 -1.2871 1.8428
N -1.4671 0.0168 1.4242
H -1.9750 5.5679 -1.1872
H 0.0926 0.7526 -1.8505
H -0.7737 0.6465 1.7895
H -0.0067 -0.9000 -1.3376
C -3.1504 -0.2487 -0.3375
H 2.1216 -3.8789 -2.0124
H 1.0036 -2.6657 -1.4354
C 1.4769 0.2600 -0.2774
C 1.6053 -0.8593 0.7758
C 0.8353 -0.5077 2.9897
H 2.0358 -3.7177 0.4810

Rotational constants (GHz): 0.315, 0.160, 0.141